Bonds broken and formed (computed, gas phase, 298.15 K, bond dissociation enthalpies in kJ/mol, ±2 kJ/mol)

C=CCC(=O)CN + hydrogen peroxide (OO) -> allyl alcohol (C=CCO) + glycine (NCC(=O)O); broken C-C in C=CCC(=O)CN 286.1, O-O in hydrogen peroxide (OO) 209.5; formed C-O in allyl alcohol (C=CCO) 331.2, C-O in glycine (NCC(=O)O) 455.2; ΔH 495.6 - 786.4 = -290.8 kJ/mol

CC(CCS)C(=O)O + water (O) -> lactic acid (CC(O)C(=O)O) + CCS; broken C-C in CC(CCS)C(=O)O 340.4, O-H in water (O) 496.4; formed C-O in lactic acid (CC(O)C(=O)O) 372.4, C-H in CCS 421.1; ΔH 836.8 - 793.5 = 43.3 kJ/mol